**Enthalpies of homolysis of NC1COC(S)C1, calculated (gas phase, 298.15 K, from a machine-learned potential, ±0.4 kcal/mol)**

{"bond": "C-N", "radicals_formed": "amino radical ([NH2]) + SC1C[CH]CO1", "enthalpy_of_homolysis_kcal_per_mol": 84.9}
{"bond": "C-S", "radicals_formed": "NC1C[CH]OC1 + sulfanyl radical ([SH])", "enthalpy_of_homolysis_kcal_per_mol": 71.2}
{"bond": "N-H", "radicals_formed": "[NH]C1COC(S)C1 + hydrogen atom ([H])", "enthalpy_of_homolysis_kcal_per_mol": 101.1}
{"bond": "C-H", "radicals_formed": "N[C]1COC(S)C1 + hydrogen atom ([H])", "enthalpy_of_homolysis_kcal_per_mol": 92.4}
{"bond": "C-H", "radicals_formed": "NC1[CH]OC(S)C1 + hydrogen atom ([H])", "enthalpy_of_homolysis_kcal_per_mol": 94.8}
{"bond": "C-H", "radicals_formed": "NC1CO[C](S)C1 + hydrogen atom ([H])", "enthalpy_of_homolysis_kcal_per_mol": 92.1}
{"bond": "S-H", "radicals_formed": "NC1COC([S])C1 + hydrogen atom ([H])", "enthalpy_of_homolysis_kcal_per_mol": 87.9}
{"bond": "C-H", "radicals_formed": "NC1[CH]C(S)OC1 + hydrogen atom ([H])", "enthalpy_of_homolysis_kcal_per_mol": 98.3}